**Calculated conformers (isolated molecules, atoms numbered as in the SMILES, hydrogens last, ±0.1 kcal/mol)**

**O=[N+]([O-])c1ccc([C@@H]2CCC=C2C(F)(F)F)cc1**

conformer: shape | energy above the lowest (kcal/mol)
1: O1-N2-C4-C5 0°; C6-C7-C8-C9 74°; C11-C12-C13-F14 120° | 0.00
2: O1-N2-C4-C5 179°; C6-C7-C8-C9 -117°; C11-C12-C13-F14 3° | 0.09
3: O1-N2-C4-C5 179°; C6-C7-C8-C9 61°; C11-C12-C13-F14 4° | 0.19

**O=[N+]([O-])c1ccc([C@@H]2CCC=C2[C@@H]2CO2)cc1**

1: O1-N2-C4-C5 178°; C6-C7-C8-C9 78°; C11-C12-C13-C14 -153° | 0.00
2: O1-N2-C4-C5 -2°; C6-C7-C8-C9 68°; C11-C12-C13-C14 68° | 1.14
3: O1-N2-C4-C5 178°; C6-C7-C8-C9 76°; C11-C12-C13-C14 70° | 1.23
4: O1-N2-C4-C5 -2°; C6-C7-C8-C9 69°; C11-C12-C13-C14 -26° | 2.81

**O=[N+]([O-])c1ccc([C@@H]2CCC=C2[C@H]2CO2)cc1**

1: O1-N2-C4-C5 -2°; C6-C7-C8-C9 66°; C11-C12-C13-C14 -70° | 0.00
2: O1-N2-C4-C5 177°; C6-C7-C8-C9 76°; C11-C12-C13-C14 145° | 0.17
3: O1-N2-C4-C5 179°; C6-C7-C8-C9 -109°; C11-C12-C13-C14 154° | 0.19
4: O1-N2-C4-C5 178°; C6-C7-C8-C9 -116°; C11-C12-C13-C14 -72° | 0.22
5: O1-N2-C4-C5 -1°; C6-C7-C8-C9 51°; C11-C12-C13-C14 43° | 1.23